**Calculated reaction energies (gas phase, 298.15 K, ±0.8 kcal/mol)**

reaction: heat of reaction (kcal/mol) | Gibbs energy of reaction (kcal/mol)
- CCC1CCOCS1 + chlorine, ClCl -> CCC1(Cl)CCOCS1 + hydrogen chloride, Cl: -31.5 | -30.4
- CCC1CCOCS1 + hydrogen peroxide, OO -> CCC1CCOCS1=O + water, O: -50.0 | -48.8
- CCC1CCOCS1 + methane, C -> ethane, CC + CC1CCOCS1: 2.6 | 1.8
- CCC1CCOCS1 + chlorine, ClCl -> CC(Cl)C1CCOCS1 + hydrogen chloride, Cl: -30.8 | -30.0
- C#CCNS(=O)(=O)c1cccc(N(C)C)c1 + chlorine, ClCl -> C#CC(Cl)NS(=O)(=O)c1cccc(N(C)C)c1 + hydrogen chloride, Cl: -27.5 | -26.7
- C#CCNS(=O)(=O)c1cccc(N(C)C)c1 + methane, C -> acetylene, C#C + CCNS(=O)(=O)c1cccc(N(C)C)c1: 3.8 | 3.4
- C#CCNS(=O)(=O)c1cccc(N(C)C)c1 + chlorine, ClCl -> C#CCNS(=O)(=O)c1cc(N(C)C)ccc1Cl + hydrogen chloride, Cl: -27.4 | -26.5
- C#CCNS(=O)(=O)c1cccc(N(C)C)c1 + nitric acid, O[N+](=O)[O-] -> C#CCNS(=O)(=O)c1ccc([N+](=O)[O-])c(N(C)C)c1 + water, O: -23.3 | -21.4
- NCc1cc(-c2ccccc2)no1 + chlorine, ClCl -> NC(Cl)c1cc(-c2ccccc2)no1 + hydrogen chloride, Cl: -31.5 | -30.5
- NCc1cc(-c2ccccc2)no1 + nitric acid, O[N+](=O)[O-] -> NCc1cc(-c2ccc([N+](=O)[O-])cc2)no1 + water, O: -30.1 | -28.7
- NCc1cc(-c2ccccc2)no1 + chlorine, ClCl -> NCc1onc(-c2ccccc2)c1Cl + hydrogen chloride, Cl: -24.7 | -24.2
- NCc1cc(-c2ccccc2)no1 + chlorine, ClCl -> NCc1cc(-c2ccc(Cl)cc2)no1 + hydrogen chloride, Cl: -29.3 | -28.8
- FC1CCCC(Cl)N1 + water, O -> OC1CCCC(F)N1 + hydrogen chloride, Cl: 1.4 | 2.2
- FC1CCCC(Cl)N1 + chlorine, ClCl -> FC1(Cl)CCCC(Cl)N1 + hydrogen chloride, Cl: -31.0 | -30.2
- FC1CCCC(Cl)N1 -> FC1CCC=CN1 + hydrogen chloride, Cl: 16.8 | 5.5
- FC1CCCC(Cl)N1 + chlorine, ClCl -> FC1CCC(Cl)C(Cl)N1 + hydrogen chloride, Cl: -27.9 | -27.2
- CCC1CC(c2ccccc2)OC1=O + chlorine, ClCl -> O=C1OC(c2ccccc2)CC1CCCl + hydrogen chloride, Cl: -29.0 | -28.0
- CCC1CC(c2ccccc2)OC1=O + methane, C -> ethane, CC + CC1CC(c2ccccc2)OC1=O: 2.7 | 1.7
- CCC1CC(c2ccccc2)OC1=O + chlorine, ClCl -> CCC1CC(c2ccc(Cl)cc2)OC1=O + hydrogen chloride, Cl: -29.2 | -28.7
- CCC1CC(c2ccccc2)OC1=O + nitric acid, O[N+](=O)[O-] -> CCC1CC(c2cccc([N+](=O)[O-])c2)OC1=O + water, O: -30.3 | -28.7
- CCc1cccc(N(C)C)c1 + nitric acid, O[N+](=O)[O-] -> CCc1cc(N(C)C)ccc1[N+](=O)[O-] + water, O: -30.9 | -29.2
- CCc1cccc(N(C)C)c1 + nitric acid, O[N+](=O)[O-] -> CCc1cc(N(C)C)cc([N+](=O)[O-])c1 + water, O: -32.3 | -31.0
- CCc1cccc(N(C)C)c1 + chlorine, ClCl -> CC(Cl)c1cccc(N(C)C)c1 + hydrogen chloride, Cl: -30.6 | -29.7
- CCc1cccc(N(C)C)c1 + chlorine, ClCl -> CCc1ccc(Cl)c(N(C)C)c1 + hydrogen chloride, Cl: -27.7 | -26.6